Computed conformers (isolated molecules, atoms numbered as in the SMILES, hydrogens last, ±0.004 eV):

N#C[C@H]1CC[C@H](NC(=O)c2ccc(OC(F)(F)F)o2)CC1:

conformer: shape | relative energy (eV)
- 1: C5-C6-N7-C8 77°; C6-N7-C8-O9 2°; N7-C8-C10-C11 180°; C12-C13-O14-C15 -85°; C13-O14-C15-F16 -175°; C2 on C3 equatorial; N7 on C6 equatorial | 0.000
- 2: C5-C6-N7-C8 77°; C6-N7-C8-O9 -1°; N7-C8-C10-C11 -178°; C12-C13-O14-C15 86°; C13-O14-C15-F16 56°; C2 on C3 axial; N7 on C6 axial | 0.022
- 3: C5-C6-N7-C8 80°; C6-N7-C8-O9 3°; N7-C8-C10-C11 -178°; C12-C13-O14-C15 -2°; C13-O14-C15-F16 62°; C2 on C3 equatorial; N7 on C6 equatorial | 0.028
- 4: C5-C6-N7-C8 -63°; C6-N7-C8-O9 2°; N7-C8-C10-C11 180°; C12-C13-O14-C15 -8°; C13-O14-C15-F16 -60°; C2 on C3 equatorial; N7 on C6 equatorial | 0.072
- 5: C5-C6-N7-C8 -63°; C6-N7-C8-O9 -1°; N7-C8-C10-C11 179°; C12-C13-O14-C15 20°; C13-O14-C15-F16 58°; C2 on C3 equatorial; N7 on C6 equatorial | 0.072

COC/C=C/C=C\C=C\C(F)(F)F:

- 1: C1-O2-C3-C4 -179°; O2-C3-C4-C5 0°; C4-C5-C6-C7 -180°; C6-C7-C8-C9 -180°; C8-C9-C10-F11 -121° | 0.000
- 2: C1-O2-C3-C4 -70°; O2-C3-C4-C5 123°; C4-C5-C6-C7 -180°; C6-C7-C8-C9 -180°; C8-C9-C10-F11 -1° | 0.021
- 3: C1-O2-C3-C4 176°; O2-C3-C4-C5 127°; C4-C5-C6-C7 -180°; C6-C7-C8-C9 -179°; C8-C9-C10-F11 -120° | 0.030
- 4: C1-O2-C3-C4 82°; O2-C3-C4-C5 9°; C4-C5-C6-C7 180°; C6-C7-C8-C9 179°; C8-C9-C10-F11 120° | 0.033
- 5: C1-O2-C3-C4 77°; O2-C3-C4-C5 122°; C4-C5-C6-C7 -178°; C6-C7-C8-C9 -179°; C8-C9-C10-F11 2° | 0.086

O=C(/C=C(/O)C1CCC1)Cc1ccc(Cl)cc1:

- 1: O1-C2-C3-C4 6°; C3-C4-O5-H19 2°; C3-C4-C6-C7 135°; O1-C2-C10-C11 111°; C2-C10-C11-C12 120° | 0.000
- 2: O1-C2-C3-C4 -4°; C3-C4-O5-H19 -1°; C3-C4-C6-C7 122°; O1-C2-C10-C11 104°; C2-C10-C11-C12 113° | 0.004
- 3: O1-C2-C3-C4 8°; C3-C4-O5-H19 3°; C3-C4-C6-C7 150°; O1-C2-C10-C11 121°; C2-C10-C11-C12 -58° | 0.005
- 4: O1-C2-C3-C4 -9°; C3-C4-O5-H19 -2°; C3-C4-C6-C7 -153°; O1-C2-C10-C11 7°; C2-C10-C11-C12 -67° | 0.045
- 5: O1-C2-C3-C4 8°; C3-C4-O5-H19 3°; C3-C4-C6-C7 167°; O1-C2-C10-C11 120°; C2-C10-C11-C12 121° | 0.063

O=C(/C=C(\O)C1CCC1)Cc1ccc(Cl)cc1:

- 1: O1-C2-C3-C4 0°; C3-C4-O5-H19 0°; C3-C4-C6-C7 128°; O1-C2-C10-C11 -134°; C2-C10-C11-C12 66°; hydrogen bond O5-H···O1 1.65 Å | 0.000
- 2: O1-C2-C3-C4 1°; C3-C4-O5-H19 0°; C3-C4-C6-C7 128°; O1-C2-C10-C11 135°; C2-C10-C11-C12 -72°; hydrogen bond O5-H···O1 1.65 Å | 0.000
- 3: O1-C2-C3-C4 -2°; C3-C4-O5-H19 0°; C3-C4-C6-C7 -12°; O1-C2-C10-C11 97°; C2-C10-C11-C12 115°; hydrogen bond O5-H···O1 1.66 Å | 0.021
- 4: O1-C2-C3-C4 0°; C3-C4-O5-H19 0°; C3-C4-C6-C7 117°; O1-C2-C10-C11 -109°; C2-C10-C11-C12 -117°; hydrogen bond O5-H···O1 1.66 Å | 0.021
- 5: O1-C2-C3-C4 1°; C3-C4-O5-H19 0°; C3-C4-C6-C7 -124°; O1-C2-C10-C11 -19°; C2-C10-C11-C12 -103°; hydrogen bond O5-H···O1 1.65 Å | 0.034

CC(=O)O[C@@H]1CC[C@@H]1c1ccc(Cl)cc1:

- 1: C1-C2-O4-C5 -176°; C2-O4-C5-C6 178°; C7-C8-C9-C10 -19° | 0.000
- 2: C1-C2-O4-C5 -175°; C2-O4-C5-C6 -162°; C7-C8-C9-C10 11° | 0.060
- 3: C1-C2-O4-C5 179°; C2-O4-C5-C6 -74°; C7-C8-C9-C10 -18° | 0.095
- 4: C1-C2-O4-C5 -179°; C2-O4-C5-C6 -82°; C7-C8-C9-C10 139° | 0.103
- 5: C1-C2-O4-C5 -178°; C2-O4-C5-C6 -83°; C7-C8-C9-C10 -160° | 0.106

CC(=O)O[C@@H]1CC[C@H]1c1ccc(Cl)cc1:

- 1: C1-C2-O4-C5 -179°; C2-O4-C5-C6 -79°; C7-C8-C9-C10 51° | 0.000
- 2: C1-C2-O4-C5 180°; C2-O4-C5-C6 -75°; C7-C8-C9-C10 148° | 0.001
- 3: C1-C2-O4-C5 -180°; C2-O4-C5-C6 -163°; C7-C8-C9-C10 -121° | 0.022
- 4: C1-C2-O4-C5 -177°; C2-O4-C5-C6 -144°; C7-C8-C9-C10 72° | 0.034